**Computed conformers (isolated molecules, atoms numbered as in the SMILES, hydrogens last, ±0.1 kcal/mol)**

CS(=O)(=O)[C@H]1C[C@H]2CC[C@@H](OC(=O)c3ccccn3)[C@H]2[C@H](Br)C1:

conformer,shape,ΔE (kcal/mol)
1,C1-S2-C5-C6 165°; C9-C10-O11-C12 -76°; C10-O11-C12-O13 -3°; O11-C12-C14-C15 180°; S2 on C5 equatorial; C8 on C7 equatorial; C10 on C20 axial; Br22 on C21 axial,0.00
2,C1-S2-C5-C6 -54°; C9-C10-O11-C12 -143°; C10-O11-C12-O13 3°; O11-C12-C14-C15 -165°; S2 on C5 equatorial; C8 on C7 equatorial; C10 on C20 axial; Br22 on C21 axial,0.08
3,C1-S2-C5-C6 68°; C9-C10-O11-C12 -75°; C10-O11-C12-O13 -2°; O11-C12-C14-C15 -176°; S2 on C5 equatorial; C8 on C7 equatorial; C10 on C20 axial; Br22 on C21 axial,0.47
4,C1-S2-C5-C6 167°; C9-C10-O11-C12 -86°; C10-O11-C12-O13 2°; O11-C12-C14-C15 179°,2.42
5,C1-S2-C5-C6 55°; C9-C10-O11-C12 -85°; C10-O11-C12-O13 2°; O11-C12-C14-C15 176°,2.48

CS(=O)(=O)[C@H]1C[C@H](Br)O[C@H](S(C)(=O)=O)C1:

conformer,shape,ΔE (kcal/mol)
1,C1-S2-C5-C6 170°; O9-C10-S11-C12 53°; S2 on C5 axial; Br8 on C7 equatorial; S11 on C10 equatorial,0.00
2,C1-S2-C5-C6 67°; O9-C10-S11-C12 52°; S2 on C5 axial; Br8 on C7 equatorial; S11 on C10 equatorial,0.98
3,C1-S2-C5-C6 61°; O9-C10-S11-C12 51°,1.77
4,C1-S2-C5-C6 172°; O9-C10-S11-C12 -46°; S2 on C5 axial; Br8 on C7 equatorial; S11 on C10 equatorial,1.95
5,C1-S2-C5-C6 69°; O9-C10-S11-C12 48°,1.96

CS(=O)(=O)[C@H]1C[C@@H](Br)O[C@H](S(C)(=O)=O)C1:

conformer,shape,ΔE (kcal/mol)
1,C1-S2-C5-C6 171°; O9-C10-S11-C12 53°; S2 on C5 equatorial; Br8 on C7 equatorial; S11 on C10 axial,0.00
2,C1-S2-C5-C6 67°; O9-C10-S11-C12 53°; S2 on C5 equatorial; Br8 on C7 equatorial; S11 on C10 axial,0.73
3,C1-S2-C5-C6 169°; O9-C10-S11-C12 50°,1.70
4,C1-S2-C5-C6 178°; O9-C10-S11-C12 58°,1.93

CS(=O)(=O)[C@H]1C[C@](C(=O)C/C=N\O)(S(N)(=O)=O)N(C(N)=O)O1:

conformer,shape,ΔE (kcal/mol)
1,C1-S2-C5-C6 -66°; C6-C7-C8-O9 -92°; C7-C8-C10-C11 -149°; C8-C10-C11-N12 79°; C11-N12-O13-H32 -178°; hydrogen bond N15-H···O21 2.16 Å,0.00
2,C1-S2-C5-C6 -62°; C6-C7-C8-O9 -105°; C7-C8-C10-C11 86°; C8-C10-C11-N12 -131°; C11-N12-O13-H32 -178°; hydrogen bond N15-H···O21 2.05 Å,2.34
3,C1-S2-C5-C6 66°; C6-C7-C8-O9 -47°; C7-C8-C10-C11 -60°; C8-C10-C11-N12 -24°; C11-N12-O13-H32 163°; hydrogen bond O13-H···O4 2.13 Å; hydrogen bond N15-H···O21 2.03 Å,4.19
4,C1-S2-C5-C6 -57°; C6-C7-C8-O9 -13°; C7-C8-C10-C11 -144°; C8-C10-C11-N12 71°; C11-N12-O13-H32 175°; hydrogen bond N15-H···O21 1.98 Å,7.14
5,C1-S2-C5-C6 74°; C6-C7-C8-O9 -56°; C7-C8-C10-C11 110°; C8-C10-C11-N12 103°; C11-N12-O13-H32 179°; hydrogen bond N15-H···O21 2.20 Å,8.62

CS(=O)(=O)[C@H]1C[C@@](C(=O)C/C=N\O)(S(N)(=O)=O)N(C(N)=O)O1:

conformer,shape,ΔE (kcal/mol)
1,C1-S2-C5-C6 -60°; C6-C7-C8-O9 -100°; C7-C8-C10-C11 -148°; C8-C10-C11-N12 69°; C11-N12-O13-H32 178°; hydrogen bond N15-H···O21 1.89 Å,0.00
2,C1-S2-C5-C6 -167°; C6-C7-C8-O9 -101°; C7-C8-C10-C11 -146°; C8-C10-C11-N12 69°; C11-N12-O13-H32 177°; hydrogen bond N15-H···O21 1.90 Å,1.26
3,C1-S2-C5-C6 -60°; C6-C7-C8-O9 -98°; C7-C8-C10-C11 -55°; C8-C10-C11-N12 -58°; C11-N12-O13-H32 -179°; hydrogen bond N15-H···O21 1.88 Å,1.52
4,C1-S2-C5-C6 178°; C6-C7-C8-O9 22°; C7-C8-C10-C11 -162°; C8-C10-C11-N12 -180°; C11-N12-O13-H32 180°; hydrogen bond N15-H···O21 2.01 Å; hydrogen bond N20-H···O4 2.00 Å,1.82
5,C1-S2-C5-C6 -166°; C6-C7-C8-O9 -100°; C7-C8-C10-C11 -53°; C8-C10-C11-N12 -59°; C11-N12-O13-H32 179°; hydrogen bond N15-H···O21 1.92 Å,2.63

CS(=O)(=O)[C@H]1C[C@H](C(=O)O)CC[C@H]1NN:

conformer,shape,ΔE (kcal/mol)
1,C1-S2-C5-C6 71°; C6-C7-C8-O9 -2°; C7-C8-O10-H23 -179°; C12-C13-N14-N15 -73°; C13-N14-N15-H30 157°; S2 on C5 equatorial; C8 on C7 axial; N14 on C13 axial; hydrogen bond N14-H···O3 2.28 Å,0.00
2,C1-S2-C5-C6 68°; C6-C7-C8-O9 -1°; C7-C8-O10-H23 -179°; C12-C13-N14-N15 -75°; C13-N14-N15-H30 84°; S2 on C5 equatorial; C8 on C7 axial; N14 on C13 axial; hydrogen bond N14-H···O3 2.25 Å,0.91
3,C1-S2-C5-C6 141°; C6-C7-C8-O9 -18°; C7-C8-O10-H23 178°; C12-C13-N14-N15 -71°; C13-N14-N15-H30 -151°; S2 on C5 axial; C8 on C7 equatorial; N14 on C13 equatorial,2.39
4,C1-S2-C5-C6 -96°; C6-C7-C8-O9 -25°; C7-C8-O10-H23 178°; C12-C13-N14-N15 -168°; C13-N14-N15-H30 33°; S2 on C5 axial; C8 on C7 equatorial; N14 on C13 equatorial; hydrogen bond N15-H···O3 2.18 Å,4.20
5,C1-S2-C5-C6 77°; C6-C7-C8-O9 -126°; C7-C8-O10-H23 179°; C12-C13-N14-N15 -61°; C13-N14-N15-H30 -149°; S2 on C5 axial; C8 on C7 equatorial; N14 on C13 equatorial; hydrogen bond N14-H···O4 2.10 Å,4.22